Distorted molecules, calculated positions (Å), relaxed positions (Å), forces (eV/Å, ±0.009) and work on the way back, half of force times distance (eV). Atoms in the order of the SMILES, hydrogens last

CC(=O)ON[C@H](CC(=O)O)C(=O)O:

atom x y z x0 y0 z0 Fx Fy Fz work
C1 3.057 0.395 1.114 3.039 0.427 1.158 -3.501 1.963 3.580 0.142
C2 1.585 1.021 1.110 1.683 1.060 1.130 9.992 -4.603 -0.058 0.399
O3 1.395 2.096 1.271 1.431 2.214 1.327 -2.044 12.190 2.033 0.739
O4 0.774 0.181 0.820 0.749 0.113 0.813 -4.280 -8.581 -2.555 0.354
N5 -0.512 0.591 0.833 -0.594 0.635 0.838 -5.294 0.701 0.481 0.234
C6 -1.255 0.369 -0.495 -1.197 0.413 -0.468 9.646 0.629 0.790 0.304
C7 -1.016 -1.034 -0.994 -1.031 -0.979 -1.057 -5.010 2.546 -3.392 0.214
C8 -1.608 -2.083 -0.200 -1.655 -2.028 -0.187 0.683 1.384 -0.580 0.018
O9 -2.111 -1.767 0.834 -2.206 -1.824 0.869 -1.363 -1.416 1.928 0.139
O10 -1.470 -3.271 -0.764 -1.535 -3.255 -0.714 -2.446 -3.039 3.808 0.150
C11 -0.643 1.586 -1.350 -0.753 1.481 -1.468 -7.913 -15.883 -12.829 2.026
O12 -0.852 1.294 -2.676 -0.892 1.332 -2.651 1.492 2.097 5.937 0.084
O13 -0.253 2.562 -0.927 -0.256 2.597 -0.943 4.040 11.360 -0.624 0.198
H14 3.194 0.093 0.172 3.294 0.085 0.156 1.076 -1.629 -3.304 0.087
H15 2.963 -0.338 1.889 3.038 -0.437 1.818 0.586 -0.945 -0.049 0.070
H16 3.687 1.182 1.447 3.764 1.160 1.490 0.673 0.500 -0.034 0.020
H17 -1.043 -0.011 1.487 -1.057 0.018 1.497 0.949 0.341 -0.206 -0.003
H18 -2.179 0.534 -0.341 -2.261 0.597 -0.294 -6.537 1.424 1.403 0.346
H19 -1.530 -1.034 -2.017 -1.486 -1.013 -2.045 1.089 -0.263 1.044 0.007
H20 -0.059 -1.164 -1.102 0.022 -1.226 -1.193 5.336 -1.003 -1.038 0.294
H21 -1.958 -3.910 -0.004 -1.957 -3.865 -0.097 1.881 2.018 -3.036 0.188
H22 -0.160 2.534 -0.054 -0.139 2.491 0.019 0.940 0.203 6.704 0.250

Sum of the work: 6.261 eV. Energy above the relaxed shape: 5.826 eV

FCC1=C[C@H]1c1ccc(F)cc1:

atom x y z x0 y0 z0 Fx Fy Fz work
F1 0.402 -3.016 -2.958 0.640 -2.933 -2.904 2.234 2.690 1.894 0.429
C2 1.239 -1.872 -2.053 1.233 -1.982 -2.096 -5.613 -2.048 -0.089 0.131
C3 0.375 -0.617 -2.120 0.426 -0.757 -2.041 9.225 -7.535 2.245 0.851
C4 -0.636 -0.017 -2.272 -0.611 -0.052 -2.354 -10.284 4.678 -4.355 -0.032
C5 0.277 0.598 -1.265 0.307 0.570 -1.337 2.854 3.030 -7.219 0.260
C6 -0.053 0.620 0.022 -0.064 0.632 0.108 -2.277 -0.286 9.451 0.417
C7 0.425 1.723 0.863 0.469 1.634 0.917 0.456 -1.753 0.044 0.089
C8 0.243 1.765 2.204 0.150 1.716 2.269 -5.988 -7.628 -2.511 0.384
C9 -0.776 0.766 2.828 -0.712 0.776 2.799 6.995 7.052 -3.048 0.303
F10 -1.089 0.827 4.003 -1.028 0.844 4.104 -1.461 1.483 7.453 0.344
C11 -1.204 -0.176 2.159 -1.264 -0.233 2.029 -4.457 -8.930 -7.566 0.880
C12 -0.861 -0.365 0.752 -0.933 -0.297 0.682 0.668 2.434 -2.053 0.131
H13 2.191 -1.820 -2.419 2.225 -1.767 -2.494 2.169 0.146 -1.387 0.093
H14 1.222 -2.407 -1.062 1.342 -2.402 -1.095 -0.168 0.970 -0.991 0.009
H15 -1.621 0.077 -2.944 -1.541 0.048 -2.881 2.337 -0.144 2.063 0.161
H16 0.952 1.520 -1.687 0.961 1.378 -1.652 -1.631 -2.087 1.315 0.164
H17 1.167 2.413 0.547 1.142 2.364 0.487 0.270 0.589 -1.053 0.014
H18 0.502 2.449 2.788 0.557 2.489 2.904 2.666 5.785 4.552 0.453
H19 -1.991 -0.946 2.503 -1.934 -0.947 2.484 1.505 1.490 -0.020 0.042
H20 -1.401 -1.045 0.048 -1.358 -1.080 0.068 0.499 0.065 1.274 0.022

Sum of the work: 5.146 eV. Energy above the relaxed shape: 5.160 eV

CC#CCOCOCCl:

atom x y z x0 y0 z0 Fx Fy Fz work
C1 2.243 3.113 -0.024 2.235 3.118 0.003 -1.178 1.384 2.625 0.044
C2 1.678 1.839 0.350 1.668 1.820 0.356 -1.074 -2.318 0.442 0.029
C3 1.198 0.753 0.655 1.201 0.749 0.656 0.599 1.343 -0.372 -0.002
C4 0.622 -0.569 0.992 0.628 -0.552 1.008 0.144 1.230 1.363 0.022
O5 -0.810 -0.529 0.991 -0.796 -0.548 1.000 0.798 -0.207 0.720 0.011
C6 -1.347 -0.328 -0.255 -1.340 -0.344 -0.266 0.794 -0.658 -0.491 0.011
O7 -1.101 -1.421 -1.115 -1.107 -1.438 -1.133 -0.465 -0.739 -0.069 0.008
C8 -1.761 -2.592 -0.729 -1.742 -2.600 -0.743 0.701 0.063 -0.644 0.011
Cl9 -3.510 -2.518 -1.036 -3.520 -2.545 -1.051 -0.415 0.058 -0.052 0.002
H10 2.710 3.552 0.926 2.717 3.573 0.866 -0.522 -0.311 -1.488 0.040
H11 1.429 3.792 -0.367 1.456 3.791 -0.345 0.730 -0.374 0.192 0.012
H12 2.966 2.991 -0.759 2.975 3.013 -0.789 1.311 -0.013 -1.333 0.026
H13 0.932 -0.825 2.042 0.911 -0.826 2.022 -0.404 0.019 -1.134 0.016
H14 1.011 -1.273 0.284 1.004 -1.317 0.326 0.034 -0.706 -0.266 0.010
H15 -0.902 0.473 -0.800 -0.887 0.511 -0.765 0.325 0.888 -0.088 0.018
H16 -2.377 -0.181 -0.093 -2.409 -0.201 -0.118 -1.334 0.161 0.012 0.020
H17 -1.645 -2.779 0.329 -1.636 -2.794 0.321 0.057 -0.145 0.158 0.001
H18 -1.375 -3.400 -1.364 -1.355 -3.410 -1.347 -0.102 0.325 0.423 0.001

Sum of the work: 0.276 eV. Energy above the relaxed shape: 0.277 eV

N[C@H](CF)C(=O)NCBr:

atom x y z x0 y0 z0 Fx Fy Fz work
N1 -0.052 1.822 -0.028 -0.024 1.864 -0.054 9.093 -3.989 -4.001 0.096
C2 0.423 0.769 0.884 0.341 0.785 0.855 -2.328 -1.708 -3.760 0.136
C3 1.863 0.410 0.803 1.819 0.484 0.705 0.518 2.933 -5.368 0.360
F4 2.575 1.607 1.008 2.542 1.624 1.031 0.160 -0.424 0.903 0.004
C5 -0.378 -0.521 0.484 -0.394 -0.513 0.540 -0.900 -5.847 4.544 0.111
O6 -0.386 -1.570 1.460 -0.360 -1.461 1.299 0.073 5.611 -5.795 0.773
N7 -1.122 -0.579 -0.706 -1.051 -0.519 -0.654 4.138 4.571 4.046 0.389
C8 -1.604 -1.718 -1.226 -1.587 -1.714 -1.175 2.405 -3.859 4.671 0.132
Br9 -0.301 -2.708 -2.289 -0.275 -2.727 -2.249 0.212 -0.248 -0.237 0.000
H10 -0.719 2.285 0.286 -0.870 2.321 0.258 -7.907 4.615 3.933 0.625
H11 0.671 2.546 -0.130 0.706 2.564 -0.049 -0.035 -0.728 -0.227 -0.016
H12 0.024 0.973 1.788 0.144 1.005 1.907 -0.401 0.456 3.479 0.190
H13 2.132 0.278 -0.414 2.057 0.227 -0.327 -0.849 -0.639 3.284 0.191
H14 2.136 -0.368 1.436 2.113 -0.319 1.375 0.674 -1.174 0.976 -0.066
H15 -0.924 0.343 -1.137 -0.891 0.284 -1.246 -0.514 -0.905 -0.680 0.055
H16 -2.317 -1.455 -1.825 -2.408 -1.522 -1.851 -4.449 0.496 -3.467 0.231
H17 -1.846 -2.367 -0.273 -1.863 -2.378 -0.366 0.110 0.837 -2.299 0.101

Sum of the work: 3.313 eV. Energy above the relaxed shape: 3.531 eV

O=CN(CO)C[N+](=O)[O-]:

atom x y z x0 y0 z0 Fx Fy Fz work
O1 1.735 -1.868 0.354 1.676 -1.848 0.372 -0.451 -1.114 0.301 0.005
C2 1.647 -0.704 0.124 1.616 -0.675 0.095 -0.913 2.185 -1.245 0.064
N3 0.502 -0.036 -0.398 0.486 -0.060 -0.399 -0.901 -1.456 0.114 0.025
C4 0.415 1.454 -0.519 0.451 1.390 -0.486 1.407 -2.042 2.550 0.133
O5 0.495 2.022 0.788 0.454 2.020 0.759 -2.043 -0.619 -0.481 0.049
C6 -0.716 -0.882 -0.535 -0.675 -0.842 -0.560 2.056 3.800 -0.049 0.119
N7 -1.585 -0.836 0.704 -1.567 -0.884 0.680 0.448 -1.130 -0.855 0.041
O8 -2.399 -1.751 0.665 -2.415 -1.752 0.684 -0.207 0.841 0.954 0.010
O9 -1.384 -0.002 1.579 -1.408 -0.038 1.548 -0.658 -0.562 -0.340 0.023
H10 2.487 -0.024 0.195 2.460 0.018 0.193 0.333 0.400 0.189 0.004
H11 1.313 1.767 -0.950 1.341 1.737 -1.004 1.265 0.557 -1.090 0.039
H12 -0.409 1.709 -1.141 -0.427 1.648 -1.081 -0.938 0.216 -0.143 -0.002
H13 -0.280 1.599 1.241 -0.245 1.614 1.284 1.100 0.701 -0.136 0.022
H14 -1.256 -0.422 -1.360 -1.326 -0.450 -1.336 -0.541 -0.417 0.204 0.027
H15 -0.412 -1.866 -0.729 -0.421 -1.879 -0.748 0.042 -1.359 0.025 0.008

Sum of the work: 0.567 eV. Energy above the relaxed shape: 0.580 eV

C#CCC(=O)SCS:

atom x y z x0 y0 z0 Fx Fy Fz work
C1 -1.349 2.961 0.086 -1.321 2.922 0.030 -0.134 -7.649 1.115 0.116
C2 -1.409 1.598 0.321 -1.481 1.773 0.347 1.974 23.972 -7.575 1.928
C3 -1.568 0.502 0.791 -1.643 0.371 0.724 -0.249 -15.090 6.611 0.776
C4 -0.371 -0.643 0.088 -0.542 -0.473 0.094 -3.870 4.041 2.957 0.683
O5 -0.442 -0.816 -1.051 -0.633 -0.949 -1.011 -0.293 -1.299 -3.994 0.034
S6 0.811 -0.925 1.159 0.875 -0.662 1.126 1.222 0.676 3.411 0.072
C7 1.876 -1.641 0.060 1.908 -1.605 -0.013 2.777 2.752 -1.553 0.151
S8 2.575 -0.744 -1.464 2.666 -0.658 -1.346 3.328 -0.526 2.662 0.286
H9 -1.217 4.049 -0.205 -1.184 3.937 -0.250 -0.188 -2.219 0.430 0.111
H10 -2.427 -0.088 0.673 -2.593 -0.013 0.356 -1.685 -0.554 -1.365 0.335
H11 -1.644 0.478 1.902 -1.616 0.272 1.808 1.112 0.053 -0.098 0.015
H12 2.728 -2.000 0.544 2.718 -2.016 0.584 1.271 -0.655 0.641 0.012
H13 1.379 -2.329 -0.427 1.311 -2.415 -0.419 -2.272 -4.079 -1.942 0.245
H14 1.578 -0.415 -2.126 1.531 -0.482 -2.031 -2.993 0.575 -1.301 -0.011

Sum of the work: 4.754 eV. Energy above the relaxed shape: 4.924 eV